Reaction enthalpies from bond strengths (calculated, isolated molecules, 298.15 K, bond dissociation enthalpies in kJ/mol, machine-learned potential, ±3 kJ/mol)

CN(c1cccc2nccnc12)C1CCC2CCCC2CC1 + chlorine, ClCl -> hydrogen chloride, Cl + CN(c1cccc2nccnc12)C1CCC2CC(Cl)CC2CC1: ΔH -129 kJ/mol
  broken: H-C in CN(c1cccc2nccnc12)C1CCC2CCCC2CC1 408, Cl-Cl in chlorine, ClCl 242
  formed: H-Cl in hydrogen chloride, Cl 431, C-Cl in CN(c1cccc2nccnc12)C1CCC2CC(Cl)CC2CC1 348